**Proton affinities (calculated, isolated molecules, 298.15 K, ±3 kJ/mol)**

**NCn1nc2cc(C(=O)O)cc(NN)c2n1**

| ion formed | atom | proton affinity (kJ/mol) |
| --- | --- | --- |
| NCn1nc2cc(C(=O)O)cc(NN)c2[nH+]1 | N | 922.1 |
| NCn1nc2c(NN)cc(C(=O)O)cc2[nH+]1 | N | 911.5 |
| NCn1nc2cc(C(=O)O)cc(N[NH3+])c2n1 | N | 899.4 |
| NCn1nc2cc(C(=O)O)cc([NH2+]N)c2n1 | N | 885.8 |
| NCn1nc2cc(C(O)=[OH+])cc(NN)c2n1 | O | 870.3 |
| NNc1cc(C(=O)O)cc2nn(C[NH3+])nc12 | N | 868.5 |

**NCn1ncc(O)n1**

| ion formed | atom | proton affinity (kJ/mol) |
| --- | --- | --- |
| NCn1nc(O)c[nH+]1 | N | 883.9 |
| NCn1ncc(O)[nH+]1 | N | 879.0 |
| [NH3+]Cn1ncc(O)n1 | N | 871.8 |
| NCn1ncc([OH2+])n1 | O | 703.6 |

**NCn1nccc1CO**

| ion formed | atom | proton affinity (kJ/mol) |
| --- | --- | --- |
| NCn1[nH+]ccc1CO | N | 945.0 |
| [NH3+]Cn1nccc1CO | N | 924.3 |

**NCn1nccc1N**

| ion formed | atom | proton affinity (kJ/mol) |
| --- | --- | --- |
| NCn1[nH+]ccc1N | N | 960.1 |
| Nc1ccnn1C[NH3+] | N | 906.1 |
| NCn1nccc1[NH3+] | N | 890.0 |

**NCn1nccc1OC(=O)c1cnnc(B(O)O)c1**

| ion formed | atom | proton affinity (kJ/mol) |
| --- | --- | --- |
| [NH3+]Cn1nccc1OC(=O)c1cnnc(B(O)O)c1 | N | 912.0 |
| NCn1[nH+]ccc1OC(=O)c1cnnc(B(O)O)c1 | N | 907.3 |
| NCn1nccc1OC(=O)c1c[nH+]nc(B(O)O)c1 | N | 895.5 |
| NCn1nccc1OC(=O)c1cn[nH+]c(B(O)O)c1 | N | 881.9 |
| NCn1nccc1OC(=[OH+])c1cnnc(B(O)O)c1 | O | 782.4 |

**NCn1nnnc1N**

| ion formed | atom | proton affinity (kJ/mol) |
| --- | --- | --- |
| NCn1nn[nH+]c1N | N | 924.8 |
| NCn1n[nH+]nc1N | N | 914.9 |
| NCn1[nH+]nnc1N | N | 863.0 |
| Nc1nnnn1C[NH3+] | N | 838.2 |
| NCn1nnnc1[NH3+] | N | 818.3 |

**NN(C(=CCCO)C(F)(F)F)c1nnon1**

| ion formed | atom | proton affinity (kJ/mol) |
| --- | --- | --- |
| [NH3+]N(C(=CCCO)C(F)(F)F)c1nnon1 | N | 883.7 |
| NN(C(=CCCO)C(F)(F)F)c1non[nH+]1 | N | 848.0 |
| NN(C(=CCCO)C(F)(F)F)c1nno[nH+]1 | N | 843.5 |
| N[NH+](C(=CCCO)C(F)(F)F)c1nnon1 | N | 827.1 |
| NN(C(=CCCO)C(F)(F)F)c1n[nH+]on1 | N | 758.2 |

**NN(C(=O)CC(=O)Cc1cncs1)C(F)F**

| ion formed | atom | proton affinity (kJ/mol) |
| --- | --- | --- |
| NN(C(=O)CC(=O)Cc1c[nH+]cs1)C(F)F | N | 935.6 |
| NN(C(=[OH+])CC(=O)Cc1cncs1)C(F)F | O | 862.4 |
| [NH3+]N(C(=O)CC(=O)Cc1cncs1)C(F)F | N | 850.9 |

**NN(C(=O)Nc1ccccc1)c1cnsn1**

| ion formed | atom | proton affinity (kJ/mol) |
| --- | --- | --- |
| NN(C(=[OH+])Nc1ccccc1)c1cnsn1 | O | 901.1 |
| NN(C(=O)Nc1ccccc1)c1cns[nH+]1 | N | 883.0 |
| NN(C(=O)Nc1ccccc1)c1c[nH+]sn1 | N | 862.6 |
| [NH3+]N(C(=O)Nc1ccccc1)c1cnsn1 | N | 857.6 |

**NN(CNc1nc2c([nH]1)NCC2(NO)C(F)F)c1ccccc1**

| ion formed | atom | proton affinity (kJ/mol) |
| --- | --- | --- |
| NN(CNc1[nH]c2c([nH+]1)C(NO)(C(F)F)CN2)c1ccccc1 | N | 1011.1 |
| [NH3+]N(CNc1nc2c([nH]1)NCC2(NO)C(F)F)c1ccccc1 | N | 982.9 |
| N[NH+](CNc1nc2c([nH]1)NCC2(NO)C(F)F)c1ccccc1 | N | 976.1 |
| NN(CNc1nc2c([nH]1)[NH2+]CC2(NO)C(F)F)c1ccccc1 | N | 927.5 |
| NN(CNc1nc2c([nH]1)NCC2([NH2+]O)C(F)F)c1ccccc1 | N | 926.0 |
| NN(C[NH2+]c1nc2c([nH]1)NCC2(NO)C(F)F)c1ccccc1 | N | 915.5 |

**NN(CSc1cc(Cl)ncn1)C(=CF)c1cncnn1**

| ion formed | atom | proton affinity (kJ/mol) |
| --- | --- | --- |
| NN(CSc1cc(Cl)nc[nH+]1)C(=CF)c1cncnn1 | N | 951.0 |
| NN(CSc1cc(Cl)ncn1)C(=CF)c1cncn[nH+]1 | N | 933.1 |
| [NH3+]N(CSc1cc(Cl)ncn1)C(=CF)c1cncnn1 | N | 921.4 |
| N[NH+](CSc1cc(Cl)ncn1)C(=CF)c1cncnn1 | N | 918.3 |
| NN(CSc1cc(Cl)[nH+]cn1)C(=CF)c1cncnn1 | N | 909.4 |
| NN(CSc1cc(Cl)ncn1)C(=CF)c1cnc[nH+]n1 | N | 902.5 |
| NN(CSc1cc(Cl)ncn1)C(=CF)c1c[nH+]cnn1 | N | 872.1 |